Tautomeric equilibria, computed (isolated molecules, 298.15 K, ±0.3 kcal/mol):

| tautomer A | tautomer B | ΔH (A to B) (kcal/mol) | ΔG (A to B) (kcal/mol) | B at equilibrium (%) |
| --- | --- | --- | --- | --- |
| CC(C)CC[N+](=O)[O-] | CC(C)CC=[N+]([O-])O | 11.4 | 11.2 | <1 |
| propionic acid (CCC(=O)O) | CC=C(O)O | 26.2 | 25.7 | <1 |
| 2-butanone (CCC(C)=O) | CC=C(C)O | 10.8 | 11.0 | <1 |
| 2-butanone (CCC(C)=O) | C=C(O)CC | 12.0 | 13.1 | <1 |
| CCCC(C)=O | CCC=C(C)O | 10.9 | 11.1 | <1 |
| CCCC(C)=O | C=C(O)CCC | 11.8 | 12.3 | <1 |